# Bond dissociation enthalpy by substituent, calculated (gas phase, 298.15 K, from a machine-learned potential, ±0.5 kcal/mol)

| substituent | molecule | product | bond dissociation enthalpy (kcal/mol) |
| --- | --- | --- | --- |
| 4-aminophenyl | C#Cc1ccc(-c2ccc(N)cc2)o1 | C#Cc1c[c]c(-c2ccc(N)cc2)o1 + [H] | 119.7 |
| 4-nitrophenyl | C#Cc1ccc(-c2ccc([N+](=O)[O-])cc2)o1 | C#Cc1c[c]c(-c2ccc([N+](=O)[O-])cc2)o1 + [H] | 119.8 |
| isopropyl | C#Cc1ccc(C(C)C)o1 | C#Cc1c[c]c(C(C)C)o1 + [H] | 120.0 |
| ethyl | C#Cc1ccc(CC)o1 | C#Cc1c[c]c(CC)o1 + [H] | 120.0 |
| methyl | C#Cc1ccc(C)o1 | C#Cc1c[c]c(C)o1 + [H] | 120.0 |
| H | 2-ethynylfuran, C#Cc1ccco1 | C#Cc1c[c]co1 + [H] | 120.1 |
| benzyl | C#Cc1ccc(Cc2ccccc2)o1 | C#Cc1c[c]c(Cc2ccccc2)o1 + [H] | 120.6 |
| methoxycarbonyl | C#Cc1ccc(C(=O)OC)o1 | C#Cc1c[c]c(C(=O)OC)o1 + [H] | 121.1 |
| acetyl | C#Cc1ccc(C(C)=O)o1 | C#Cc1c[c]c(C(C)=O)o1 + [H] | 121.3 |
| trifluoromethyl | C#Cc1ccc(C(F)(F)F)o1 | C#Cc1c[c]c(C(F)(F)F)o1 + [H] | 121.3 |
| chloro | C#Cc1ccc(Cl)o1 | C#Cc1c[c]c(Cl)o1 + [H] | 121.4 |
| acetamido | C#Cc1ccc(NC(C)=O)o1 | C#Cc1c[c]c(NC(C)=O)o1 + [H] | 121.8 |

| substituent | molecule | product | bond dissociation enthalpy (kcal/mol) |
| --- | --- | --- | --- |
| H | NCc1ccncn1 | NCc1[c]cncn1 + [H] | 114.1 |
| ethyl | CCc1nccc(CN)n1 | CCc1nc[c]c(CN)n1 + [H] | 114.3 |
| benzyl | NCc1ccnc(Cc2ccccc2)n1 | NCc1[c]cnc(Cc2ccccc2)n1 + [H] | 114.3 |
| vinyl | C=Cc1nccc(CN)n1 | C=Cc1nc[c]c(CN)n1 + [H] | 114.5 |
| ethynyl | C#Cc1nccc(CN)n1 | C#Cc1nc[c]c(CN)n1 + [H] | 114.6 |
| chloromethyl | NCc1ccnc(CCl)n1 | NCc1[c]cnc(CCl)n1 + [H] | 114.6 |
| phenyl | NCc1ccnc(-c2ccccc2)n1 | NCc1[c]cnc(-c2ccccc2)n1 + [H] | 114.7 |
| methylsulfonyl | CS(=O)(=O)c1nccc(CN)n1 | CS(=O)(=O)c1nc[c]c(CN)n1 + [H] | 114.8 |
| carboxy | NCc1ccnc(C(=O)O)n1 | NCc1[c]cnc(C(=O)O)n1 + [H] | 115.1 |
| bromo | NCc1ccnc(Br)n1 | NCc1[c]cnc(Br)n1 + [H] | 115.2 |
| trifluoromethyl | NCc1ccnc(C(F)(F)F)n1 | NCc1[c]cnc(C(F)(F)F)n1 + [H] | 115.2 |
| dimethylamino | CN(C)c1nccc(CN)n1 | CN(C)c1nc[c]c(CN)n1 + [H] | 115.5 |

| substituent | molecule | product | bond dissociation enthalpy (kcal/mol) |
| --- | --- | --- | --- |
| tert-butyl | C#CCC(O)CC(C)(C)C | C#CC[CH]CC(C)(C)C + [OH] | 96.2 |
| trifluoromethyl | C#CCC(O)CC(F)(F)F | C#CC[CH]CC(F)(F)F + [OH] | 96.6 |
| methylsulfonyl | C#CCC(O)CS(C)(=O)=O | C#CC[CH]CS(C)(=O)=O + [OH] | 97.2 |
| nitro | C#CCC(O)C[N+](=O)[O-] | C#CC[CH]C[N+](=O)[O-] + [OH] | 97.2 |
| benzyl | C#CCC(O)CCc1ccccc1 | C#CC[CH]CCc1ccccc1 + [OH] | 98.0 |
| ethyl | C#CCC(O)CCC | C#CC[CH]CCC + [OH] | 98.1 |
| methoxy | C#CCC(O)COC | C#CC[CH]COC + [OH] | 98.8 |
| aminomethyl | C#CCC(O)CCN | C#CC[CH]CCN + [OH] | 99.0 |
| acetyl | C#CCC(O)CC(C)=O | C#CC[CH]CC(C)=O + [OH] | 99.0 |
| ethynyl | C#CCC(O)CC#C | C#CC[CH]CC#C + [OH] | 99.1 |
| methoxycarbonyl | C#CCC(O)CC(=O)OC | C#CC[CH]CC(=O)OC + [OH] | 99.4 |
| carbamoyl | C#CCC(O)CC(N)=O | C#CC[CH]CC(N)=O + [OH] | 99.7 |